Bonds broken and formed, calculated (isolated molecules, 298.15 K, bond dissociation enthalpies in kJ/mol, machine-learned potential, ±3 kJ/mol)

CC(=O)c1cccc(Br)n1 + C → CC + O=Cc1cccc(Br)n1: ΔH 43.0 kJ/mol
  broken: C-C in CC(=O)c1cccc(Br)n1 373.8, C-H in C 438.0
  formed: C-C in CC 376.5, C-H in O=Cc1cccc(Br)n1 392.3

C=CC=C(C(=O)C(F)F)c1ccc(N)cc1 + F → NF + C=CC=C(C(=O)C(F)F)c1ccccc1: ΔH 245.9 kJ/mol
  broken: N-C in C=CC=C(C(=O)C(F)F)c1ccc(N)cc1 437.8, F-H in F 570.3
  formed: N-F in NF 291.8, C-H in C=CC=C(C(=O)C(F)F)c1ccccc1 470.4

COC(O)(CC1CCC1)C1CC1 + S → SC1CCC1 + COC(C)(O)C1CC1: ΔH 12.1 kJ/mol
  broken: C-C in COC(O)(CC1CCC1)C1CC1 383.5, S-H in S 380.5
  formed: C-S in SC1CCC1 320.4, C-H in COC(C)(O)C1CC1 431.5

COc1cccc(NC(=O)CC(F)(F)F)c1 + C → CC + O=C(CC(F)(F)F)Nc1cccc(O)c1: ΔH -32.7 kJ/mol
  broken: C-O in COc1cccc(NC(=O)CC(F)(F)F)c1 277.7, C-H in C 438.0
  formed: C-C in CC 376.5, O-H in O=C(CC(F)(F)F)Nc1cccc(O)c1 371.9